Calculated enthalpies of isomers (isolated molecules, 298.15 K)

C15H31NOSi (±0.3 kcal/mol):

isomer,relative enthalpy (kcal/mol)
CC(C)(C)[C@]1(C=O)CCN[C@H](C[Si](C)(C)C)CC1,0.0
CC(C)(C)[C@]1(C=O)CCN[C@@H](C[Si](C)(C)C)CC1,0.5

C12H21OPS (±0.2 kcal/mol):

isomer,relative enthalpy (kcal/mol)
C#CO[C@H]1CSC[C@@H]1[P@@](C)CC(C)(C)C,0.0
C#CO[C@H]1CSC[C@H]1[P@@](C)CC(C)(C)C,0.2
C#CO[C@H]1CSC[C@@H]1[P@](C)CC(C)(C)C,0.4
C#CO[C@H]1CSC[C@H]1[P@](C)CC(C)(C)C,0.6

C7H6N4O (±0.5 kcal/mol):

isomer,relative enthalpy (kcal/mol)
O=C(c1c[nH]cn1)c1ccn[nH]1,0.0
c1ccc(Oc2nc[nH]n2)nc1,7.0
ONc1ccc2cncnc2n1,23.0
OCc1ccnc2ncnnc12,23.8
O/N=C/c1ccc2[nH]nnc2c1,45.5